Tautomeric equilibria (calculated, isolated molecules, 298.15 K, ±0.5 kcal/mol)

| tautomer A | tautomer B | ΔH (A to B) (kcal/mol) | ΔG (A to B) (kcal/mol) |
| --- | --- | --- | --- |
| CS(=O)(=O)N1CC(c2ccccc2)CC1=O | CS(=O)(=O)N1CC(c2ccccc2)C=C1O | 18.8 | 19.1 |
| CC(C)c1ccc2ccc(CO)cc2n1 | CC(C)=C1C=Cc2ccc(CO)cc2N1 | 15.0 | 14.0 |
| CC(=O)CC(=O)N(C)CN(C)C | C=C(O)CC(=O)N(C)CN(C)C | 9.9 | 10.4 |
| CC(=O)CC(=O)N(C)CN(C)C | CC(=O)C=C(O)N(C)CN(C)C | 1.5 | 1.9 |
| CC(=O)CC(=O)N(C)CN(C)C | C=C(O)C=C(O)N(C)CN(C)C | 28.1 | 29.3 |
| CC(=O)CC(=O)N(C)CN(C)C | CC(O)=CC(=O)N(C)CN(C)C | -2.4 | -1.7 |
| C=CCNC(=O)OCOC(C)=O | C=CCNC(=O)OCOC(=C)O | 24.5 | 25.9 |
| C=CCNC(=O)OCOC(C)=O | C=CCN=C(O)OCOC(=C)O | 43.4 | 45.8 |
| C=CCNC(=O)OCOC(C)=O | C=CCN=C(O)OCOC(C)=O | 20.9 | 20.8 |